# Calculated isomers (isolated molecules, 298.15 K, machine-learned potential, ±0.2 kcal/mol)

## C15H25N6O2P

isomer: relative enthalpy (kcal/mol)
C=C[C@@H]1CN[C@@]2(CO)[C@@H]1[C@@H](CNc1cn[nH]n1)[C@@H]2/C=N/OP(C)C: 6.3
C=C[C@@H]1CN[C@@]2(CO)[C@@H]1[C@H](CNc1cn[nH]n1)[C@@H]2/C=N/OP(C)C: 3.6
C=C[C@@H]1CN[C@@]2(CO)[C@@H]1[C@H](CNc1cn[nH]n1)[C@@H]2/C=N\OP(C)C: 1.8
C=C[C@@H]1CN[C@@]2(CO)[C@@H]1[C@H](CNc1cn[nH]n1)[C@H]2/C=N\OP(C)C: 0.0

## C6H5FO2

C#C[C@@H]1C[C@H](F)OC1=O: 1.4
C#C[C@@H]1C[C@@H](F)OC1=O: 0.0

## C5H7FO

CO[C@@H]1C=C(F)C1: 23.6
OCC1=C[C@@H](F)C1: 15.5
O/C(=C\F)C1CC1: 12.1
O/C=C(\F)C1CC1: 11.7
O=C[C@@H]1C[C@H]1CF: 2.3
O=C(CF)C1CC1: 0.0

## C11H15N3OS3

C[C@@]1(NC(=O)Nc2ccns2)SC[C@@H]2CCS[C@H]21: 4.3
C[C@@]1(NC(=O)Nc2ccns2)SC[C@H]2CCS[C@@H]21: 2.9
C[C@@]1(NC(=O)Nc2ccns2)SC[C@@H]2CCS[C@@H]21: 0.9
C[C@@]1(NC(=O)Nc2ccns2)SC[C@H]2CCS[C@H]21: 0.0

## C4H6F3NO

CO[C@@H]1C[N@]1C(F)(F)F: 3.9
CO[C@@H]1C[N@@]1C(F)(F)F: 0.0

## C9H17FOSi

C=C(CO/C=C\CF)[Si](C)(C)C: 1.0
C=C(CO/C=C/CF)[Si](C)(C)C: 0.0

## C12H13F3O2S

C[S@@](=O)[C@@H](CC=O)Cc1ccc(C(F)(F)F)cc1: 0.3
C[S@@](=O)[C@H](CC=O)Cc1ccc(C(F)(F)F)cc1: 0.0

## C7H11NO4

NC/C=C\C(=O)OCCC(=O)O: 2.1
NC/C=C/C(=O)OCCC(=O)O: 0.0